Enthalpies of isomers, calculated (isolated molecules, 298.15 K)

C10H9F3N2S (±0.03 eV):

| isomer | enthalpy above the lowest of these (eV) |
| --- | --- |
| C=C[C@@]1(F)C[C@@H](F)Sc2c(N)ncc(F)c21 | 1.544 |
| N#C[C@@](N)(S)Cc1ccc(C(F)(F)F)cc1 | 0.764 |
| CC(C)(c1nc2cccnc2s1)C(F)(F)F | 0.000 |

C6H10BrNO (±0.008 eV):

| isomer | enthalpy above the lowest of these (eV) |
| --- | --- |
| C[C@@H]1[C@H](Br)C[C@@H]1C(N)=O | 0.067 |
| C[C@@H]1[C@@H](C(N)=O)C[C@@H]1Br | 0.040 |
| C[C@H]1[C@@H](C(N)=O)C[C@@H]1Br | 0.000 |
| C[C@@H]1[C@@H](Br)C[C@H]1C(N)=O | 0.000 |

C5H7N3 (±0.008 eV):

| isomer | enthalpy above the lowest of these (eV) |
| --- | --- |
| C=C(C)/C=C\N=[N+]=[N-] | 0.079 |
| C=C(C)/C=C/N=[N+]=[N-] | 0.000 |

C7H11N3O3 (±0.01 eV):

| isomer | enthalpy above the lowest of these (eV) |
| --- | --- |
| CC(=O)N/C=N/C(=O)CNC(C)=O | 0.039 |
| CC(=O)N/C=N\C(=O)CNC(C)=O | 0.000 |